## Bond dissociation enthalpies (computed, isolated molecules, 298.15 K, from a machine-learned potential, ±0.4 kcal/mol)

### CC(=O)CC(N)=O

bond: radicals formed, bond dissociation enthalpy (kcal/mol)
C-C: [CH3] + NC(=O)C[C]=O, 86.1
C-C: C[C]=O + [CH2]C(N)=O, 81.2
C-C: [CH2]C(C)=O + N[C]=O, 82.5
C-N: CC(=O)C[C]=O + [NH2], 101.1
C-H: [CH2]C(=O)CC(N)=O + [H], 96.2
C-H: CC(=O)[CH]C(N)=O + [H], 91.1
N-H: CC(=O)CC([NH])=O + [H], 114.3

### CC(=O)CCl

C-C: [CH3] + O=[C]CCl, 84.8
C-C: C[C]=O + [CH2]Cl, 79.6
C-Cl: [CH2]C(C)=O + [Cl], 76.2
C-H: [CH2]C(=O)CCl + [H], 95.9
C-H: CC(=O)[CH]Cl + [H], 89.3